**Reaction enthalpies from bond strengths, calculated (gas phase, 298.15 K, bond dissociation enthalpies in kJ/mol, ±2 kJ/mol)**

COC(=O)C(C)(C)CF + chloromethane, CCl → CC(C)(C)CF + COC(=O)Cl: ΔH -1.6 kJ/mol
  broken: C-C in COC(=O)C(C)(C)CF 376.7, C-Cl in chloromethane, CCl 349.7
  formed: C-C in CC(C)(C)CF 368.3, C-Cl in COC(=O)Cl 359.7